Calculated forces (±0.00018 hartree/bohr), one bond to hydrogen stretched or pressed. Atoms in the order of the SMILES, hydrogens last

molecule,bond,relaxed length (bohr),length (bohr),"force on H, away from its neighbour (hartree/bohr)",energy above the relaxed shape (hartree)
CSCC(Cl)Cl,C1–H8,2.050,2.460,-0.0786,0.0198
C[Si](C)(C)[C@@H]1CC[C@@H]1O,C6–H20,2.058,2.470,-0.0751,0.0191
C=CCS,C3–H9,2.059,1.813,0.1231,0.0133
C=Cc1cccc(C#CC)c1,C11–H21,2.043,2.657,-0.0923,0.0381
C[C@@H](CC1CC1)OC(=O)CC(=O)O,C4–H20,2.042,1.798,0.1284,0.0138
C#CC/C=C\C=C/[C@@H]1CO1,C5–H15,2.044,2.658,-0.0919,0.0380
CC(=O)N/C=C/N(C)CC1CC1,C1–H14,2.054,2.669,-0.0891,0.0370
O[C@@H]1CC[C@@H]1Cc1ccccc1,C10–H24,2.043,1.879,0.0759,0.0057